Reaction thermochemistry (calculated, gas phase, 298.15 K, from a machine-learned potential, ±3 kJ/mol)

{"reaction": "CS(=O)CCc1ccc(N)cc1 + nitric acid, O[N+](=O)[O-] → CS(=O)CCc1ccc(N)cc1[N+](=O)[O-] + water, O", "heat_of_reaction_kj_per_mol": -121.9}
{"reaction": "CS(=O)CCc1ccc(N)cc1 + chlorine, ClCl → Nc1ccc(CCS(=O)CCl)cc1 + hydrogen chloride, Cl", "heat_of_reaction_kj_per_mol": -107.0}
{"reaction": "CS(=O)CCc1ccc(N)cc1 + methane, C → CCc1ccc(N)cc1 + dimethyl sulfoxide, CS(C)=O", "heat_of_reaction_kj_per_mol": 18.2}
{"reaction": "CS(=O)CCc1ccc(N)cc1 + nitric acid, O[N+](=O)[O-] → CS(=O)CCc1ccc(N)c([N+](=O)[O-])c1 + water, O", "heat_of_reaction_kj_per_mol": -137.7}
{"reaction": "CS(=O)CCc1cccs1 + methane, C → CCS(C)=O + 2-methylthiophene, Cc1cccs1", "heat_of_reaction_kj_per_mol": 12.8}
{"reaction": "CS(=O)CCc1cccs1 + nitric acid, O[N+](=O)[O-] → CS(=O)CCc1cc([N+](=O)[O-])cs1 + water, O", "heat_of_reaction_kj_per_mol": -120.2}
{"reaction": "CS(=O)CCc1cccs1 + nitric acid, O[N+](=O)[O-] → CS(=O)CCc1ccc([N+](=O)[O-])s1 + water, O", "heat_of_reaction_kj_per_mol": -112.9}
{"reaction": "CS(=O)CCc1cccs1 + chlorine, ClCl → CS(=O)C(Cl)Cc1cccs1 + hydrogen chloride, Cl", "heat_of_reaction_kj_per_mol": -118.3}
{"reaction": "CSCCC(=O)O → CCSC + carbon dioxide, O=C=O", "heat_of_reaction_kj_per_mol": -29.3}
{"reaction": "CSCCC(=O)O + methylamine, CN → CNC(=O)CCSC + water, O", "heat_of_reaction_kj_per_mol": -29.9}
{"reaction": "CSCCC(=O)O + chlorine, ClCl → O=C(O)CCSCCl + hydrogen chloride, Cl", "heat_of_reaction_kj_per_mol": -116.7}
{"reaction": "CSCCC(=O)O + methanol, CO → COC(=O)CCSC + water, O", "heat_of_reaction_kj_per_mol": -20.2}